**Proton affinities of CC(=O)c1cncc(N(C)C)c1, computed (gas phase, 298.15 K, machine-learned potential, ±0.5 kcal/mol)**

ion formed: atom, proton affinity (kcal/mol)
CC(=O)c1c[nH+]cc(N(C)C)c1: N, 229.4
CC(=O)c1cncc([NH+](C)C)c1: N, 217.5
CC(=[OH+])c1cncc(N(C)C)c1: O, 206.7